Calculated conformers (gas phase, atoms numbered as in the SMILES, hydrogens last, machine-learned potential, ±0.4 kJ/mol):

C#C[C@H](CC1([Si](C)(C)C)CCCC1)c1nncs1:

| conformer | shape | relative energy (kJ/mol) |
| --- | --- | --- |
| 1 | C2-C3-C4-C5 162°; C3-C4-C5-Si6 -171°; C4-C5-Si6-C7 66°; C2-C3-C14-N15 -121° | 0.00 |
| 2 | C2-C3-C4-C5 159°; C3-C4-C5-Si6 175°; C4-C5-Si6-C7 51°; C2-C3-C14-N15 -113° | 0.77 |
| 3 | C2-C3-C4-C5 66°; C3-C4-C5-Si6 48°; C4-C5-Si6-C7 46°; C2-C3-C14-N15 -149° | 1.05 |
| 4 | C2-C3-C4-C5 166°; C3-C4-C5-Si6 -56°; C4-C5-Si6-C7 -36°; C2-C3-C14-N15 -119° | 1.35 |
| 5 | C2-C3-C4-C5 77°; C3-C4-C5-Si6 60°; C4-C5-Si6-C7 -87°; C2-C3-C14-N15 -148° | 1.59 |

CC(=O)[C@]1(C)C[C@H](/N=C/c2nc(Br)n[nH]2)[C@@](C=O)(C(=O)O)CCO1:

| conformer | shape | relative energy (kJ/mol) |
| --- | --- | --- |
| 1 | C1-C2-C4-C5 -87°; C6-C7-N8-C9 118°; N8-C9-C10-N11 -180°; C7-C16-C17-O18 -124°; C7-C16-C19-O20 44° | 0.00 |
| 2 | C1-C2-C4-C5 -86°; C6-C7-N8-C9 115°; N8-C9-C10-N11 179°; C7-C16-C17-O18 -122°; C7-C16-C19-O20 -128° | 0.54 |
| 3 | C1-C2-C4-C5 -99°; C6-C7-N8-C9 106°; N8-C9-C10-N11 178°; C7-C16-C17-O18 -133°; C7-C16-C19-O20 124° | 1.49 |
| 4 | C1-C2-C4-C5 -56°; C6-C7-N8-C9 118°; N8-C9-C10-N11 177°; C7-C16-C17-O18 124°; C7-C16-C19-O20 144° | 12.57 |
| 5 | C1-C2-C4-C5 -119°; C6-C7-N8-C9 119°; N8-C9-C10-N11 -177°; C7-C16-C17-O18 -90°; C7-C16-C19-O20 -137° | 14.32 |

COC(=O)[C@]1(N)NCC[C@H]1CN1CC[C@H]2CC[C@]2(Cl)[C@H]1C:

| conformer | shape | relative energy (kJ/mol) |
| --- | --- | --- |
| 1 | C1-O2-C3-O4 -3°; O2-C3-C5-N6 175°; C3-C5-N6-H25 46°; C9-C10-C11-N12 -173°; C10-C11-N12-C13 82°; C11 on N12 axial; C16 on C15 equatorial; C17 on C18 equatorial; Cl19 on C18 axial; C21 on C20 equatorial | 0.00 |
| 2 | C1-O2-C3-O4 5°; O2-C3-C5-N6 -5°; C3-C5-N6-H25 49°; C9-C10-C11-N12 -179°; C10-C11-N12-C13 78°; C11 on N12 axial; C16 on C15 equatorial; C17 on C18 equatorial; Cl19 on C18 axial; C21 on C20 equatorial | 0.23 |
| 3 | C1-O2-C3-O4 4°; O2-C3-C5-N6 -165°; C3-C5-N6-H25 -33°; C9-C10-C11-N12 179°; C10-C11-N12-C13 -127°; C11 on N12 equatorial; C16 on C15 equatorial; C17 on C18 equatorial; Cl19 on C18 axial; C21 on C20 equatorial | 1.72 |
| 4 | C1-O2-C3-O4 -2°; O2-C3-C5-N6 7°; C3-C5-N6-H25 -65°; C9-C10-C11-N12 172°; C10-C11-N12-C13 75° | 2.65 |

CO/C=C\C(=O)OCCN:

| conformer | shape | relative energy (kJ/mol) |
| --- | --- | --- |
| 1 | C1-O2-C3-C4 178°; C3-C4-C5-O6 171°; C4-C5-O7-C8 177°; C5-O7-C8-C9 -178°; O7-C8-C9-N10 58° | 0.00 |
| 2 | C1-O2-C3-C4 179°; C3-C4-C5-O6 0°; C4-C5-O7-C8 180°; C5-O7-C8-C9 -177°; O7-C8-C9-N10 62° | 2.02 |
| 3 | C1-O2-C3-C4 -178°; C3-C4-C5-O6 -172°; C4-C5-O7-C8 -177°; C5-O7-C8-C9 86°; O7-C8-C9-N10 59° | 3.46 |
| 4 | C1-O2-C3-C4 -177°; C3-C4-C5-O6 -164°; C4-C5-O7-C8 -175°; C5-O7-C8-C9 88°; O7-C8-C9-N10 57° | 3.51 |
| 5 | C1-O2-C3-C4 -177°; C3-C4-C5-O6 179°; C4-C5-O7-C8 178°; C5-O7-C8-C9 -101°; O7-C8-C9-N10 60° | 4.27 |